# Computed enthalpies of homolysis (gas phase, 298.15 K, machine-learned potential, ±2 kJ/mol)

## CCCNC(=O)OC

{"bond": "C-C", "radicals_formed": "ethyl radical, [CH2]C + [CH2]NC(=O)OC", "enthalpy_of_homolysis_kj_per_mol": 348.1}
{"bond": "C-O", "radicals_formed": "CCCNC([O])=O + methyl radical, [CH3]", "enthalpy_of_homolysis_kj_per_mol": 364.5}
{"bond": "C-C", "radicals_formed": "methyl radical, [CH3] + [CH2]CNC(=O)OC", "enthalpy_of_homolysis_kj_per_mol": 378.3}
{"bond": "C-H", "radicals_formed": "CC[CH]NC(=O)OC + hydrogen atom, [H]", "enthalpy_of_homolysis_kj_per_mol": 392.6}
{"bond": "C-N", "radicals_formed": "[CH2]CC + COC([NH])=O", "enthalpy_of_homolysis_kj_per_mol": 403.2}
{"bond": "C-H", "radicals_formed": "[CH2]OC(=O)NCCC + hydrogen atom, [H]", "enthalpy_of_homolysis_kj_per_mol": 414.1}
{"bond": "C-O", "radicals_formed": "CCCN[C]=O + methoxy radical, C[O]", "enthalpy_of_homolysis_kj_per_mol": 415.5}
{"bond": "C-H", "radicals_formed": "C[CH]CNC(=O)OC + hydrogen atom, [H]", "enthalpy_of_homolysis_kj_per_mol": 416.4}
{"bond": "C-H", "radicals_formed": "[CH2]CCNC(=O)OC + hydrogen atom, [H]", "enthalpy_of_homolysis_kj_per_mol": 424.4}
{"bond": "C-N", "radicals_formed": "CCC[NH] + CO[C]=O", "enthalpy_of_homolysis_kj_per_mol": 425.6}
{"bond": "N-H", "radicals_formed": "CCC[N]C(=O)OC + hydrogen atom, [H]", "enthalpy_of_homolysis_kj_per_mol": 448.6}

## CCCNC(=O)OCC

{"bond": "C-C", "radicals_formed": "ethyl radical, [CH2]C + [CH2]NC(=O)OCC", "enthalpy_of_homolysis_kj_per_mol": 347.8}
{"bond": "C-O", "radicals_formed": "CCCNC([O])=O + ethyl radical, [CH2]C", "enthalpy_of_homolysis_kj_per_mol": 372.8}
{"bond": "C-C", "radicals_formed": "[CH2]OC(=O)NCCC + methyl radical, [CH3]", "enthalpy_of_homolysis_kj_per_mol": 376.1}
{"bond": "C-C", "radicals_formed": "methyl radical, [CH3] + [CH2]CNC(=O)OCC", "enthalpy_of_homolysis_kj_per_mol": 378.5}
{"bond": "C-H", "radicals_formed": "CC[CH]NC(=O)OCC + hydrogen atom, [H]", "enthalpy_of_homolysis_kj_per_mol": 393.2}
{"bond": "C-N", "radicals_formed": "[CH2]CC + CCOC([NH])=O", "enthalpy_of_homolysis_kj_per_mol": 402.9}
{"bond": "C-H", "radicals_formed": "C[CH]OC(=O)NCCC + hydrogen atom, [H]", "enthalpy_of_homolysis_kj_per_mol": 408.3}
{"bond": "C-O", "radicals_formed": "CCCN[C]=O + CC[O]", "enthalpy_of_homolysis_kj_per_mol": 415.6}
{"bond": "C-H", "radicals_formed": "C[CH]CNC(=O)OCC + hydrogen atom, [H]", "enthalpy_of_homolysis_kj_per_mol": 417.0}
{"bond": "C-N", "radicals_formed": "CCC[NH] + CCO[C]=O", "enthalpy_of_homolysis_kj_per_mol": 424.0}
{"bond": "C-H", "radicals_formed": "[CH2]CCNC(=O)OCC + hydrogen atom, [H]", "enthalpy_of_homolysis_kj_per_mol": 424.6}
{"bond": "C-H", "radicals_formed": "[CH2]COC(=O)NCCC + hydrogen atom, [H]", "enthalpy_of_homolysis_kj_per_mol": 430.4}
{"bond": "N-H", "radicals_formed": "CCC[N]C(=O)OCC + hydrogen atom, [H]", "enthalpy_of_homolysis_kj_per_mol": 452.2}